Calculated conformers (isolated molecules, atoms numbered as in the SMILES, hydrogens last, from a machine-learned potential, ±0.1 kcal/mol)

**O[C@@H](c1ccco1)c1cccc2ccccc12**

conformer: shape | relative energy (kcal/mol)
- 1: H18-O1-C2-C3 49°; O1-C2-C3-C4 111°; O1-C2-C8-C9 -16° | 0.00
- 2: H18-O1-C2-C3 -88°; O1-C2-C3-C4 12°; O1-C2-C8-C9 -109° | 0.97
- 3: H18-O1-C2-C3 51°; O1-C2-C3-C4 130°; O1-C2-C8-C9 125° | 1.03
- 4: H18-O1-C2-C3 -171°; O1-C2-C3-C4 -7°; O1-C2-C8-C9 123° | 1.32

**OCc1ccc(OC(F)(F)F)cc1**

- 1: H14-O1-C2-C3 58°; O1-C2-C3-C4 45°; C5-C6-O7-C8 92°; C6-O7-C8-F9 60° | 0.00
- 2: H14-O1-C2-C3 58°; O1-C2-C3-C4 47°; C5-C6-O7-C8 -175°; C6-O7-C8-F9 178° | 0.39
- 3: H14-O1-C2-C3 -171°; O1-C2-C3-C4 28°; C5-C6-O7-C8 1°; C6-O7-C8-F9 -180° | 1.25

**c1ncc(CC[C@@H]2CCCNCO2)cn1**

- 1: C3-C4-C5-C6 76°; C4-C5-C6-C7 59°; C5-C6-C7-C8 175° | 0.00
- 2: C3-C4-C5-C6 106°; C4-C5-C6-C7 -81°; C5-C6-C7-C8 -179° | 0.70
- 3: C3-C4-C5-C6 -101°; C4-C5-C6-C7 55°; C5-C6-C7-C8 176° | 1.44
- 4: C3-C4-C5-C6 92°; C4-C5-C6-C7 -177°; C5-C6-C7-C8 -58° | 1.59
- 5: C3-C4-C5-C6 112°; C4-C5-C6-C7 -57°; C5-C6-C7-C8 -64° | 2.14